**Computed isomers (isolated molecules, 298.15 K)**

C10H15N2O3PS2 (±3 kJ/mol):

isomer,ΔH relative to the lowest isomer listed (kJ/mol)
CSC[P@@](C)c1ncc(S(N)(=O)=O)cc1C(C)=O,0.0
CN(c1ccno1)[C@@H](C(=O)O)[P@](C)[C@H]1CSCS1,90.2

C10H14FNO4 (±1.1 kJ/mol):

isomer,ΔH relative to the lowest isomer listed (kJ/mol)
C#C[C@@]1(N)C[C@@H](CO)C[C@@](F)(C(=O)O)CO1,0.0
C#C[C@@]1(N)C[C@H](CO)C[C@](F)(C(=O)O)CO1,1.2
C#C[C@@]1(N)C[C@H](CO)C[C@@](F)(C(=O)O)CO1,3.7
C#C[C@@]1(N)C[C@@H](CO)C[C@](F)(C(=O)O)CO1,6.3

C7H13F3N2O (±2 kJ/mol):

isomer,ΔH relative to the lowest isomer listed (kJ/mol)
CC(C)[C@@H](N)C(=O)NCC(F)(F)F,0.0
CC(C)CNC(=O)[C@@H](N)C(F)(F)F,12.1
NN[C@H]1CC[C@H](OC(F)(F)F)CC1,135.1
CN(C)[C@@H]1CN(C(F)(F)F)CCO1,143.1
NN[C@@H]1CCOC[C@@H](C(F)(F)F)C1,199.8

C8H16FN (±0.8 kJ/mol):

isomer,ΔH relative to the lowest isomer listed (kJ/mol)
CN(C)[C@H]1CC[C@@H](F)CC1,0.0
CN(C)[C@H]1CC[C@H](F)CC1,0.7

C8H15ClO (±1.9 kJ/mol):

isomer,ΔH relative to the lowest isomer listed (kJ/mol)
CC[C@@]1(O)C[C@H](Cl)C[C@@H]1C,0.0
OCC[C@H]1CC[C@H](Cl)CC1,5.6
CC(C)(C)CC(=O)CCCl,10.4
CC(C)(C)[C@@H]1CO[C@@H](Cl)C1,28.7
COC[C@@H]1CC[C@H](CCl)C1,72.6
CC(C)(C)CO/C=C/CCl,96.5
OC[C@@H](CCCl)C1CCC1,115.2
OCC[C@@H](Cl)CCC1CC1,115.3
OCCCC[C@@H](Cl)C1CC1,118.3
C=C(C)CC[C@@H](Cl)COC,118.6
COCCC[C@@H](Cl)C1CC1,154.0
COC[C@@H](Cl)CCC1CC1,160.4

C8H7N5O (±3 kJ/mol):

isomer,ΔH relative to the lowest isomer listed (kJ/mol)
O=C(Nc1cccnc1)c1cnn[nH]1,0.0
O=C(Nc1nn[nH]n1)c1ccccc1,13.9
O=C(Nc1cn[nH]c1)c1ccnnc1,69.2
Oc1ccccc1/N=N/c1cn[nH]n1,116.9

C7H11FO (±0.8 kJ/mol):

isomer,ΔH relative to the lowest isomer listed (kJ/mol)
F[C@@H](CC1CC1)[C@H]1CO1,0.0
F[C@@H](CC1CC1)[C@@H]1CO1,1.4

C7H16N2S (±1.9 kJ/mol):

isomer,ΔH relative to the lowest isomer listed (kJ/mol)
CCNN[C@@H]1CCCSC1,0.0
CS[C@@H]1CCN(N(C)C)C1,62.9